Electron affinities of radicals (computed, isolated molecules, 298.15 K, from a machine-learned potential, ±0.5 kcal/mol):

radical          anion             electron affinity (kcal/mol)
C[N]c1csc(Cl)c1  C[N-]c1csc(Cl)c1  38.9